Conformers of CSc1ccc(Nc2cnno2)cc1C(C)C (calculated, gas phase, atoms numbered as in the SMILES, hydrogens last, machine-learned potential, ±0.1 kcal/mol)

| conformer | shape | relative energy (kcal/mol) |
| --- | --- | --- |
| 1 | C1-S2-C3-C4 -104°; C5-C6-N7-C8 153°; C6-N7-C8-C9 -4°; C13-C14-C15-C16 -66° | 0.00 |
| 2 | C1-S2-C3-C4 -104°; C5-C6-N7-C8 -152°; C6-N7-C8-C9 5°; C13-C14-C15-C16 -64° | 0.06 |
| 3 | C1-S2-C3-C4 105°; C5-C6-N7-C8 -34°; C6-N7-C8-C9 -2°; C13-C14-C15-C16 -61° | 0.28 |
| 4 | C1-S2-C3-C4 -103°; C5-C6-N7-C8 -26°; C6-N7-C8-C9 -6°; C13-C14-C15-C16 -66° | 0.30 |
| 5 | C1-S2-C3-C4 105°; C5-C6-N7-C8 173°; C6-N7-C8-C9 -177°; C13-C14-C15-C16 -62° | 0.79 |